Effects of one substituent, computed (gas phase, 298.15 K, ±0.6 kcal/mol)

Bond dissociation enthalpy:

| substituent | molecule | product | bond dissociation enthalpy (kcal/mol) |
| --- | --- | --- | --- |
| methyl | CCC(=O)NCc1ccccc1 | CCC([NH])=O + [CH2]c1ccccc1 | 83.0 |
| H | CC(=O)NCc1ccccc1 | CC([NH])=O + [CH2]c1ccccc1 | 83.3 |
| cyclopropyl | O=C(CC1CC1)NCc1ccccc1 | [NH]C(=O)CC1CC1 + [CH2]c1ccccc1 | 83.9 |
| ethyl | CCCC(=O)NCc1ccccc1 | CCCC([NH])=O + [CH2]c1ccccc1 | 84.0 |
| isopropyl | CC(C)CC(=O)NCc1ccccc1 | CC(C)CC([NH])=O + [CH2]c1ccccc1 | 84.3 |
| tert-butyl | CC(C)(C)CC(=O)NCc1ccccc1 | CC(C)(C)CC([NH])=O + [CH2]c1ccccc1 | 84.4 |
| hydroxy | O=C(CO)NCc1ccccc1 | [NH]C(=O)CO + [CH2]c1ccccc1 | 84.6 |
| aminomethyl | NCCC(=O)NCc1ccccc1 | [NH]C(=O)CCN + [CH2]c1ccccc1 | 84.8 |
| hydroxymethyl | O=C(CCO)NCc1ccccc1 | [NH]C(=O)CCO + [CH2]c1ccccc1 | 84.9 |
| phenyl | O=C(Cc1ccccc1)NCc1ccccc1 | [NH]C(=O)Cc1ccccc1 + [CH2]c1ccccc1 | 85.0 |
| vinyl | C=CCC(=O)NCc1ccccc1 | C=CCC([NH])=O + [CH2]c1ccccc1 | 85.2 |
| amino | NCC(=O)NCc1ccccc1 | [NH]C(=O)CN + [CH2]c1ccccc1 | 85.2 |
| acetoxy | CC(=O)OCC(=O)NCc1ccccc1 | CC(=O)OCC([NH])=O + [CH2]c1ccccc1 | 85.2 |
| trifluoromethyl | O=C(CC(F)(F)F)NCc1ccccc1 | [NH]C(=O)CC(F)(F)F + [CH2]c1ccccc1 | 85.4 |
| mercapto | O=C(CS)NCc1ccccc1 | [NH]C(=O)CS + [CH2]c1ccccc1 | 85.5 |
| dihydroxyboryl | O=C(CB(O)O)NCc1ccccc1 | [NH]C(=O)CB(O)O + [CH2]c1ccccc1 | 85.7 |
| carbamoyl | NC(=O)CC(=O)NCc1ccccc1 | [NH]C(=O)CC(N)=O + [CH2]c1ccccc1 | 85.8 |
| acetyl | CC(=O)CC(=O)NCc1ccccc1 | CC(=O)CC([NH])=O + [CH2]c1ccccc1 | 85.8 |
| formyl | O=CCC(=O)NCc1ccccc1 | [NH]C(=O)CC=O + [CH2]c1ccccc1 | 85.9 |
| methylthio | CSCC(=O)NCc1ccccc1 | CSCC([NH])=O + [CH2]c1ccccc1 | 86.0 |
| nitrooxy | O=C(CO[N+](=O)[O-])NCc1ccccc1 | [NH]C(=O)CO[N+](=O)[O-] + [CH2]c1ccccc1 | 86.1 |
| benzyl | O=C(CCc1ccccc1)NCc1ccccc1 | [NH]C(=O)CCc1ccccc1 + [CH2]c1ccccc1 | 86.1 |
| bromo | O=C(CBr)NCc1ccccc1 | [NH]C(=O)CBr + [CH2]c1ccccc1 | 86.1 |
| azidocarbonyl | [N-]=[N+]=NC(=O)CC(=O)NCc1ccccc1 | [N-]=[N+]=NC(=O)CC([NH])=O + [CH2]c1ccccc1 | 86.2 |
| azido | [N-]=[N+]=NCC(=O)NCc1ccccc1 | [N-]=[N+]=NCC([NH])=O + [CH2]c1ccccc1 | 86.2 |
| carboxy | O=C(O)CC(=O)NCc1ccccc1 | [NH]C(=O)CC(=O)O + [CH2]c1ccccc1 | 86.2 |
| methoxycarbonyl | COC(=O)CC(=O)NCc1ccccc1 | COC(=O)CC([NH])=O + [CH2]c1ccccc1 | 86.3 |
| acetamido | CC(=O)NCC(=O)NCc1ccccc1 | CC(=O)NCC([NH])=O + [CH2]c1ccccc1 | 86.4 |
| ethynyl | C#CCC(=O)NCc1ccccc1 | C#CCC([NH])=O + [CH2]c1ccccc1 | 86.5 |
| peroxycarboxy | O=C(CC(=O)OO)NCc1ccccc1 | [NH]C(=O)CC(=O)OO + [CH2]c1ccccc1 | 86.6 |
| chloro | O=C(CCl)NCc1ccccc1 | [NH]C(=O)CCl + [CH2]c1ccccc1 | 86.8 |
| nitro | O=C(C[N+](=O)[O-])NCc1ccccc1 | [NH]C(=O)C[N+](=O)[O-] + [CH2]c1ccccc1 | 87.0 |
| methoxy | COCC(=O)NCc1ccccc1 | COCC([NH])=O + [CH2]c1ccccc1 | 87.1 |
| cyano | N#CCC(=O)NCc1ccccc1 | N#CCC([NH])=O + [CH2]c1ccccc1 | 87.2 |
| dimethoxyphosphoryl | COP(=O)(CC(=O)NCc1ccccc1)OC | COP(=O)(CC([NH])=O)OC + [CH2]c1ccccc1 | 87.9 |
| fluoro | O=C(CF)NCc1ccccc1 | [NH]C(=O)CF + [CH2]c1ccccc1 | 87.9 |
| dimethylamino | CN(C)CC(=O)NCc1ccccc1 | CN(C)CC([NH])=O + [CH2]c1ccccc1 | 87.9 |
| methylsulfonyl | CS(=O)(=O)CC(=O)NCc1ccccc1 | CS(=O)(=O)CC([NH])=O + [CH2]c1ccccc1 | 88.2 |
| sulfooxy | O=C(COS(=O)(=O)O)NCc1ccccc1 | [NH]C(=O)COS(=O)(=O)O + [CH2]c1ccccc1 | 88.4 |

| substituent | molecule | product | bond dissociation enthalpy (kcal/mol) |
| --- | --- | --- | --- |
| dimethylamino | CC(NC(=O)c1ccccc1)N(C)C | CC(N[C]=O)N(C)C + [c]1ccccc1 | 100.4 |
| methoxy | COC(C)NC(=O)c1ccccc1 | COC(C)N[C]=O + [c]1ccccc1 | 100.6 |
| ethyl | CCC(C)NC(=O)c1ccccc1 | CCC(C)N[C]=O + [c]1ccccc1 | 100.7 |
| isopropyl | CC(C)C(C)NC(=O)c1ccccc1 | CC(C)C(C)N[C]=O + [c]1ccccc1 | 100.8 |
| methyl | CC(C)NC(=O)c1ccccc1 | CC(C)N[C]=O + [c]1ccccc1 | 100.8 |
| tert-butyl | CC(NC(=O)c1ccccc1)C(C)(C)C | CC(N[C]=O)C(C)(C)C + [c]1ccccc1 | 100.8 |
| cyclopropyl | CC(NC(=O)c1ccccc1)C1CC1 | CC(N[C]=O)C1CC1 + [c]1ccccc1 | 100.9 |
| H | CCNC(=O)c1ccccc1 | CCN[C]=O + [c]1ccccc1 | 100.9 |
| amino | CC(N)NC(=O)c1ccccc1 | CC(N)N[C]=O + [c]1ccccc1 | 100.9 |
| phenyl | CC(NC(=O)c1ccccc1)c1ccccc1 | CC(N[C]=O)c1ccccc1 + [c]1ccccc1 | 100.9 |
| vinyl | C=CC(C)NC(=O)c1ccccc1 | C=CC(C)N[C]=O + [c]1ccccc1 | 101.0 |
| methylthio | CSC(C)NC(=O)c1ccccc1 | CSC(C)N[C]=O + [c]1ccccc1 | 101.1 |
| aminomethyl | CC(CN)NC(=O)c1ccccc1 | CC(CN)N[C]=O + [c]1ccccc1 | 101.1 |
| ethynyl | C#CC(C)NC(=O)c1ccccc1 | C#CC(C)N[C]=O + [c]1ccccc1 | 101.3 |
| fluoro | CC(F)NC(=O)c1ccccc1 | CC(F)N[C]=O + [c]1ccccc1 | 101.4 |
| acetamido | CC(=O)NC(C)NC(=O)c1ccccc1 | CC(=O)NC(C)N[C]=O + [c]1ccccc1 | 101.5 |
| hydroxymethyl | CC(CO)NC(=O)c1ccccc1 | CC(CO)N[C]=O + [c]1ccccc1 | 101.6 |
| benzyl | CC(Cc1ccccc1)NC(=O)c1ccccc1 | CC(Cc1ccccc1)N[C]=O + [c]1ccccc1 | 101.7 |
| methoxycarbonyl | COC(=O)C(C)NC(=O)c1ccccc1 | COC(=O)C(C)N[C]=O + [c]1ccccc1 | 101.8 |
| chloro | CC(Cl)NC(=O)c1ccccc1 | CC(Cl)N[C]=O + [c]1ccccc1 | 101.9 |
| acetyl | CC(=O)C(C)NC(=O)c1ccccc1 | CC(=O)C(C)N[C]=O + [c]1ccccc1 | 102.0 |
| acetoxy | CC(=O)OC(C)NC(=O)c1ccccc1 | CC(=O)OC(C)N[C]=O + [c]1ccccc1 | 102.0 |
| carboxy | CC(NC(=O)c1ccccc1)C(=O)O | CC(N[C]=O)C(=O)O + [c]1ccccc1 | 102.0 |
| trifluoromethyl | CC(NC(=O)c1ccccc1)C(F)(F)F | CC(N[C]=O)C(F)(F)F + [c]1ccccc1 | 102.1 |
| formyl | CC(C=O)NC(=O)c1ccccc1 | CC(C=O)N[C]=O + [c]1ccccc1 | 102.1 |
| bromo | CC(Br)NC(=O)c1ccccc1 | CC(Br)N[C]=O + [c]1ccccc1 | 102.2 |
| mercapto | CC(S)NC(=O)c1ccccc1 | CC(S)N[C]=O + [c]1ccccc1 | 102.3 |
| cyano | CC(C#N)NC(=O)c1ccccc1 | CC(C#N)N[C]=O + [c]1ccccc1 | 102.5 |
| hydroxy | CC(O)NC(=O)c1ccccc1 | CC(O)N[C]=O + [c]1ccccc1 | 102.6 |
| methylsulfonyl | CC(NC(=O)c1ccccc1)S(C)(=O)=O | CC(N[C]=O)S(C)(=O)=O + [c]1ccccc1 | 103.0 |
| carbamoyl | CC(NC(=O)c1ccccc1)C(N)=O | CC(N[C]=O)C(N)=O + [c]1ccccc1 | 103.0 |
| nitro | CC(NC(=O)c1ccccc1)[N+](=O)[O-] | CC(N[C]=O)[N+](=O)[O-] + [c]1ccccc1 | 103.5 |

Deprotonation enthalpy:

| substituent | molecule | product | deprotonation enthalpy (kcal/mol) |
| --- | --- | --- | --- |
| methylsulfonyl | CS(=O)(=O)COC(=O)NCC#N | CS(=O)(=O)COC(=O)[N-]CC#N | 330.2 |
| nitro | N#CCNC(=O)OC[N+](=O)[O-] | N#CC[N-]C(=O)OC[N+](=O)[O-] | 332.1 |
| carboxy | N#CCNC(=O)OCC(=O)O | N#CC[N-]C(=O)OCC(=O)O | 333.6 |
| carbamoyl | N#CCNC(=O)OCC(N)=O | N#CC[N-]C(=O)OCC(N)=O | 333.7 |
| cyano | N#CCNC(=O)OCC#N | N#CC[N-]C(=O)OCC#N | 333.8 |
| bromo | N#CCNC(=O)OCBr | N#CC[N-]C(=O)OCBr | 335.4 |
| trifluoromethyl | N#CCNC(=O)OCC(F)(F)F | N#CC[N-]C(=O)OCC(F)(F)F | 336.4 |
| formyl | N#CCNC(=O)OCC=O | N#CC[N-]C(=O)OCC=O | 336.4 |
| hydroxymethyl | N#CCNC(=O)OCCO | N#CC[N-]C(=O)OCCO | 336.7 |
| chloro | N#CCNC(=O)OCCl | N#CC[N-]C(=O)OCCl | 336.8 |
| acetyl | CC(=O)COC(=O)NCC#N | CC(=O)COC(=O)[N-]CC#N | 337.1 |
| fluoro | N#CCNC(=O)OCF | N#CC[N-]C(=O)OCF | 338.0 |
| acetamido | CC(=O)NCOC(=O)NCC#N | CC(=O)NCOC(=O)[N-]CC#N | 338.3 |
| acetoxy | CC(=O)OCOC(=O)NCC#N | CC(=O)OCOC(=O)[N-]CC#N | 338.7 |
| mercapto | N#CCNC(=O)OCS | N#CC[N-]C(=O)OCS | 339.1 |
| hydroxy | N#CCNC(=O)OCO | N#CC[N-]C(=O)OCO | 339.2 |
| methoxycarbonyl | COC(=O)COC(=O)NCC#N | COC(=O)COC(=O)[N-]CC#N | 340.8 |
| methylthio | CSCOC(=O)NCC#N | CSCOC(=O)[N-]CC#N | 340.8 |
| methoxy | COCOC(=O)NCC#N | COCOC(=O)[N-]CC#N | 342.1 |
| ethynyl | C#CCOC(=O)NCC#N | C#CCOC(=O)[N-]CC#N | 342.2 |
| aminomethyl | N#CCNC(=O)OCCN | N#CC[N-]C(=O)OCCN | 342.9 |
| phenyl | N#CCNC(=O)OCc1ccccc1 | N#CC[N-]C(=O)OCc1ccccc1 | 342.9 |
| vinyl | C=CCOC(=O)NCC#N | C=CCOC(=O)[N-]CC#N | 343.7 |
| benzyl | N#CCNC(=O)OCCc1ccccc1 | N#CC[N-]C(=O)OCCc1ccccc1 | 343.7 |
| tert-butyl | CC(C)(C)COC(=O)NCC#N | CC(C)(C)COC(=O)[N-]CC#N | 344.1 |
| amino | N#CCNC(=O)OCN | N#CC[N-]C(=O)OCN | 344.4 |
| isopropyl | CC(C)COC(=O)NCC#N | CC(C)COC(=O)[N-]CC#N | 344.6 |
| dimethylamino | CN(C)COC(=O)NCC#N | CN(C)COC(=O)[N-]CC#N | 344.7 |
| H | COC(=O)NCC#N | COC(=O)[N-]CC#N | 344.7 |
| ethyl | CCCOC(=O)NCC#N | CCCOC(=O)[N-]CC#N | 345.1 |
| cyclopropyl | N#CCNC(=O)OCC1CC1 | N#CC[N-]C(=O)OCC1CC1 | 345.4 |
| methyl | CCOC(=O)NCC#N | CCOC(=O)[N-]CC#N | 345.7 |